Conformers of CC(C)(C)[C@H]1NC[C@H]([C@H](N)CO)O1, computed (isolated molecules, atoms numbered as in the SMILES, hydrogens last, ±0.1 kcal/mol):

conformer,shape,ΔE (kcal/mol)
1,C1-C2-C5-N6 65°; C7-C8-C9-N10 -50°; C8-C9-N10-H29 158°; C8-C9-C11-O12 72°; C9-C11-O12-H33 -52°; hydrogen bond O12-H···O13 1.96 Å,0.00
2,C1-C2-C5-N6 -58°; C7-C8-C9-N10 -66°; C8-C9-N10-H29 -43°; C8-C9-C11-O12 -179°; C9-C11-O12-H33 -42°; hydrogen bond O12-H···N10 2.21 Å,0.98
3,C1-C2-C5-N6 -177°; C7-C8-C9-N10 -173°; C8-C9-N10-H29 63°; C8-C9-C11-O12 -180°; C9-C11-O12-H33 -38°; hydrogen bond O12-H···N10 2.19 Å,1.15
4,C1-C2-C5-N6 -178°; C7-C8-C9-N10 63°; C8-C9-N10-H29 152°; C8-C9-C11-O12 70°; C9-C11-O12-H33 -72°; hydrogen bond O12-H···N6 1.91 Å,2.15
5,C1-C2-C5-N6 179°; C7-C8-C9-N10 -178°; C8-C9-N10-H29 47°; C8-C9-C11-O12 62°; C9-C11-O12-H33 41°; hydrogen bond O12-H···N10 2.25 Å,2.64